**Conformers, computed (isolated molecules, atoms numbered as in the SMILES, hydrogens last, from a machine-learned potential, ±0.4 kJ/mol)**

C(=N\c1ccc(N[C@H]2CCCCCS2)cc1)/C1CCCCCC1

conformer: shape | energy above the lowest (kJ/mol)
1: C1-N2-C3-C4 -43°; C5-C6-N7-C8 161°; C6-N7-C8-C9 170°; N2-C1-C17-C18 -113° | 0.0
2: C1-N2-C3-C4 43°; C5-C6-N7-C8 22°; C6-N7-C8-C9 149°; N2-C1-C17-C18 135° | 1.7
3: C1-N2-C3-C4 -40°; C5-C6-N7-C8 20°; C6-N7-C8-C9 149°; N2-C1-C17-C18 133° | 2.0
4: C1-N2-C3-C4 -144°; C5-C6-N7-C8 -19°; C6-N7-C8-C9 172°; N2-C1-C17-C18 -122° | 3.4
5: C1-N2-C3-C4 -42°; C5-C6-N7-C8 20°; C6-N7-C8-C9 152°; N2-C1-C17-C18 125° | 8.8

C(=N\c1ccc2c(c1)CCC2)/C1OCCCCO1

1: C1-N2-C3-C4 -135°; N2-C1-C12-O13 -111° | 0.0
2: C1-N2-C3-C4 138°; N2-C1-C12-O13 -7° | 1.0
3: C1-N2-C3-C4 -45°; N2-C1-C12-O13 -6° | 1.0
4: C1-N2-C3-C4 -138°; N2-C1-C12-O13 -123° | 5.5
5: C1-N2-C3-C4 -43°; N2-C1-C12-O13 -120° | 5.9

C(=N\c1ccc2c(c1)CCNC2)/c1ccnc2cscc12

1: C1-N2-C3-C4 41°; N2-C1-C13-C14 -178° | 0.0
2: C1-N2-C3-C4 -42°; N2-C1-C13-C14 179° | 0.3
3: C1-N2-C3-C4 -141°; N2-C1-C13-C14 3° | 9.3
4: C1-N2-C3-C4 -139°; N2-C1-C13-C14 8° | 10.1